# Calculated enthalpies of isomers (gas phase, 298.15 K)

## C4H6O2 (±1.2 kJ/mol)

isomer: enthalpy above the lowest of these (kJ/mol)
- C=C[C@@H]1COO1: 289.7
- C1O[C@@H]1[C@H]1CO1: 122.1
- C[C@@H]1O[C@H]1C=O: 9.7
- C=C[C@@H]1O[C@@H]1O: 35.7
- C=C(O)[C@@H]1CO1: 40.1
- CC(=O)[C@@H]1CO1: 0.0

## C7H8N2O3 (±2 kJ/mol)

- COC(=O)c1ncc(CO)cn1: 94.9
- NN(Oc1ccccc1)C(=O)O: 224.9
- O=[N+]([O-])[C@@H](O)Cc1ccncc1: 302.8
- CC(=O)Oc1c[nH]c(C(C)=O)n1: 0.0
- CC(=O)O[C@@H]1NC(=O)[C@@H]1CC#N: 47.2
- COC(=O)c1cnc(CO)cn1: 82.5
- Nc1ccc(N(O)C(=O)O)cc1: 123.9
- C#C[C@@H]1CCN([N+](=O)[O-])C(=O)C1: 514.9

## C6H11NOS (±0.8 kJ/mol)

- C1N[C@@H]2CCS[C@H]2CO1: 32.6
- C1N[C@@H]2CCS[C@@H]2CO1: 0.0

## C11H18OSi (±1 kJ/mol)

- C#CCC(=C)CO/C=C/[Si](C)(C)C: 0.0
- C#CCC(=C)CO/C=C\[Si](C)(C)C: 4.0

## C8H15NO2S2 (±1 kJ/mol)

- C=C[C@@H]1SCCC[C@@H]1S(=O)(=O)NC: 7.6
- C=C[C@@H]1SCCC[C@H]1S(=O)(=O)NC: 0.0

## C11H11FO2 (±1 kJ/mol)

- CC(=O)O/C(C)=C/c1ccc(F)cc1: 3.7
- CC(=O)O/C(C)=C\c1ccc(F)cc1: 0.0

## C17H28N2O3S (±1.4 kJ/mol)

- C[C@@H](CS(=O)(=O)N[C@H]1CO[C@@H]2CCCCC[C@@H]2C1)c1ccc[nH]1: 6.7
- C[C@@H](CS(=O)(=O)N[C@@H]1CO[C@H]2CCCCC[C@H]2C1)c1ccc[nH]1: 3.9
- C[C@@H](CS(=O)(=O)N[C@@H]1CO[C@H]2CCCCC[C@@H]2C1)c1ccc[nH]1: 0.0
- C[C@@H](CS(=O)(=O)N[C@@H]1CO[C@@H]2CCCCC[C@@H]2C1)c1ccc[nH]1: 2.7

## C10H12N2O (±2 kJ/mol)

- N[C@@H]1C(=O)N[C@H]1Cc1ccccc1: 24.4
- C[C@@H]1NC(=O)[C@@H]1c1ccc(N)cc1: 0.0